# Geometry (computed, isolated molecules, Å, at the energy minimum)

## CC(=O)[C@@]12NCCCC[C@H]1CN[C@@H]1[C@H]2CCCSC[C@@H]1C=O, C17H28N2O2S

50
CC(=O)[C@@]12NCCCC[C@H]1CN[C@@H]1[C@H]2CCCSC[C@@H]1C=O
H -2.1546 -1.5669 -1.3722
H 0.7930 3.7125 -0.8734
H -2.1790 -3.5956 2.9874
H 3.9274 -2.2541 2.3415
C 0.1129 0.5475 -3.3082
H 2.0680 -2.6487 3.4545
H 1.6331 2.0731 -3.0042
S 0.1007 -3.5634 2.5669
N 0.1977 -0.2247 -2.0687
H -0.2036 3.9657 -2.9560
C 3.4148 -1.4491 1.7817
C 1.9433 -1.7047 1.5236
N 1.3523 0.6884 1.6612
H -3.0260 -1.6097 1.9185
H -0.1922 -1.6645 -0.1815
H 0.5923 2.2985 -4.3924
C -0.3269 0.3786 -0.8383
C -0.1227 -0.6918 0.3089
H -0.4134 1.8464 1.5325
H 0.6643 -0.0294 -4.0519
H 1.0820 2.7316 1.3230
C -1.4973 -2.7612 2.8186
H -2.4993 -0.5381 -2.7404
H -1.3434 2.6667 -2.7260
O 4.0334 -0.4799 1.4128
H -0.9301 0.5494 -3.6377
C -1.8369 0.5402 -1.0163
H 1.9498 -0.3712 -0.0676
H -3.6268 -0.5437 -1.3734
H -0.6735 -0.3385 2.3717
C 1.2961 -2.2204 2.8121
H -1.4510 -2.1892 3.7468
C 0.5766 1.7977 1.0758
O -2.4340 1.5119 -0.6038
H 2.3198 0.9714 1.7396
C -0.3038 2.9557 -2.5558
H 1.1623 -0.4869 -1.9104
H -1.8668 0.1943 1.2514
C 0.4367 1.6790 -0.4413
C 0.5950 2.0014 -3.3407
H 0.8367 -1.4070 3.3700
H -0.8960 3.3797 -0.5297
H 1.9464 -2.5425 0.8127
C -1.1740 -0.6202 1.4454
C -1.9985 -1.8941 1.6767
C -0.0197 3.0026 -1.0538
H 1.4502 1.5101 -0.8182
H -2.0477 -2.4945 0.7664
C 1.3122 -0.5050 0.8182
C -2.5796 -0.6078 -1.6563

Rotational constants (GHz): 0.412, 0.208, 0.168

## CC(=O)[C@@]12NCCSC[C@@]1(NCCCO)C[C@@H]1OCN[C@@]1(Cl)[C@H]2Cl, C15H25Cl2N3O3S

49
CC(=O)[C@@]12NCCSC[C@@]1(NCCCO)C[C@@H]1OCN[C@@]1(Cl)[C@H]2Cl
H 1.5628 -3.3178 -0.0466
H 0.3280 -1.7026 -0.7410
H -3.6663 -0.9628 -1.5174
C -2.6580 -0.7944 0.3828
C -0.3443 -0.4226 2.0706
H 3.7180 -0.5313 -0.4651
C 0.0651 4.4188 -1.3839
C 1.6049 -2.3326 1.8424
C 1.0331 0.0273 -0.1064
S -0.1474 -2.2082 2.2317
O 2.0522 1.2784 1.6748
H -0.6248 1.9872 1.9035
O -0.5266 3.9110 -0.1765
C 0.1565 2.1336 -1.4502
H -2.5776 -1.3909 1.2900
H -1.4606 -0.0577 -1.0342
H 4.2275 1.0070 0.2524
H -4.4519 -1.8007 -0.1832
H -3.5014 -3.4688 -1.6487
Cl -1.4836 1.8882 -2.2247
C 1.8980 -2.3581 0.3460
Cl 2.5101 1.0087 -2.2900
H 0.8123 5.1807 -1.1611
H -0.7431 4.8432 -1.9744
H 1.0151 2.6785 0.3573
H -3.1854 0.1307 0.6483
C 3.6422 0.1027 0.4077
N -1.3239 -0.5549 -0.1626
O -2.4201 -3.6784 0.0353
H 0.4200 0.0629 2.6708
H 2.9799 -2.3340 0.2125
C -3.4824 -1.5761 -0.6301
N 0.6976 3.2994 -2.0934
H 1.9631 -3.2601 2.2901
C -0.3666 0.1945 0.6627
H -1.3006 -0.2020 2.5445
C -2.8060 -2.8715 -1.0613
H 2.1145 -1.5146 2.3538
C -0.0075 2.6103 -0.0245
C 0.9230 0.7966 -1.4929
H -1.9439 -2.6489 -1.6955
H -1.6950 -3.2382 0.4950
C 2.2297 0.5354 0.7330
N 1.2566 -1.3615 -0.5118
H 1.7032 3.3037 -1.9850
H 4.0454 -0.4031 1.2851
H -1.8527 1.7896 0.6536
H 0.3998 0.1124 -2.1522
C -0.7888 1.6909 0.8686

Rotational constants (GHz): 0.274, 0.187, 0.147

## CC(=O)[C@@]12NCCSC[C@@]1(NCCCO)C[C@H]1OCN[C@@]1(Cl)[C@@H]2Cl, C15H25Cl2N3O3S

49
CC(=O)[C@@]12NCCSC[C@@]1(NCCCO)C[C@H]1OCN[C@@]1(Cl)[C@@H]2Cl
H 0.6426 -1.4885 -2.4552
H -0.3900 -2.9081 -0.3970
C -3.6016 -1.5666 -0.5324
N 1.6849 -0.0106 3.4930
H 3.0285 -1.4603 4.2199
C 1.2172 -1.3799 1.6036
H -2.7348 -3.5108 -0.4223
C 0.6349 -0.3688 -0.6299
O -3.5265 -0.3686 0.2381
C 0.7429 1.1436 -0.1159
H 2.6279 -0.8688 0.0697
N -0.7525 -0.7925 -0.4341
C -1.1183 -2.1624 -0.7461
H 1.6343 -2.2633 -0.2944
H -3.5362 -1.3394 -1.6018
H 2.7029 3.8351 -1.0204
H -2.3984 -2.4832 0.9627
Cl 1.2786 2.7037 2.1318
H 2.4227 0.9289 1.1882
C -2.4701 -2.4938 -0.1279
C 1.7311 3.3757 -1.1825
C 0.9595 -0.5022 -2.1212
C -1.3084 1.2186 -2.4877
H -4.5573 -2.0629 -0.3485
H -2.1779 2.5497 -1.0641
H -0.6920 3.1228 -1.7840
O 2.9145 1.3297 -1.0855
C 1.8673 1.9066 -0.8774
C -1.1735 2.2409 -1.3614
S 0.2781 0.7581 -3.2256
C 2.1022 -1.3839 3.6600
H -1.1926 -2.2821 -1.8309
C 1.3591 1.1164 1.3303
O 2.3004 -1.9009 2.3537
H -4.3451 0.1151 0.1209
H 0.3373 -2.0173 1.7301
H 1.4696 3.4853 -2.2335
C 1.6168 -1.2651 0.1455
H -1.1625 1.4442 0.5074
H 0.9742 3.8481 -0.5650
C 0.9220 0.0076 2.2745
H 2.0349 -0.4297 -2.2703
H -1.8528 0.3348 -2.1748
H -1.0855 -0.5635 0.4909
H 1.3077 -1.9457 4.1597
N -0.5013 1.8786 -0.1177
H 2.4662 0.6281 3.4401
Cl -0.8375 0.1485 2.6976
H -1.8437 1.6988 -3.3099

Rotational constants (GHz): 0.247, 0.212, 0.163

## CC(=O)[C@@]12O[C@@](Cl)(/C=C/C(=O)O)C[C@@H]1[C@H]2C, C11H13ClO4

29
CC(=O)[C@@]12O[C@@](Cl)(/C=C/C(=O)O)C[C@@H]1[C@H]2C
C -1.9019 -3.4748 1.5159
H -1.3052 -0.7353 -2.2141
H 2.4221 3.7816 -0.3007
H 2.1149 2.8521 -1.7741
C -1.4419 -2.1545 1.0373
C -1.1783 0.2994 -2.5331
C 0.1754 0.7899 -2.1024
H -3.0530 -4.8653 1.0465
H 0.6048 2.4641 0.8949
H -1.2520 0.3647 -3.6137
C -0.0170 -0.1372 1.3562
H 0.8905 3.9589 -1.1561
C 1.5176 -0.1046 1.2028
C 1.7471 0.7976 0.0160
H 2.6092 0.6428 -0.6171
H -1.8403 -1.7793 0.1078
O -0.5721 0.2904 0.1585
Cl -0.5149 1.0024 2.7095
H -0.2007 -1.8679 2.6985
O -2.8048 -4.0118 0.6701
O 1.0564 1.0612 -2.8914
C 0.4059 0.9380 -0.6403
C 1.6623 3.2459 -0.8684
O -1.5364 -4.0295 2.5203
C -0.5635 -1.4642 1.7616
H 1.9943 0.2234 2.1223
H -1.9660 0.8781 -2.0529
C 1.0837 2.1458 -0.0211
H 1.8639 -1.1118 0.9675

Rotational constants (GHz): 0.736, 0.298, 0.237

## CC(=O)[C@@]12O[C@@](Cl)(/C=C\C(=O)O)C[C@@H]1[C@@H]2C, C11H13ClO4

29
CC(=O)[C@@]12O[C@@](Cl)(/C=C\C(=O)O)C[C@@H]1[C@@H]2C
H 2.4804 -3.1842 1.9628
C 1.2002 0.1488 -1.1657
Cl 1.3731 2.8258 -0.5969
H -0.9127 1.2721 -3.7232
H -0.5002 2.1348 -2.2417
H 1.5353 0.6868 -2.0487
C -2.0980 -0.4019 1.8480
H -1.1133 -0.4611 2.3110
C -1.9888 -0.7713 0.3969
C -1.2114 1.4465 -2.6896
O -2.5869 -1.7044 -0.0959
H -2.1845 1.9356 -2.6986
H -2.0693 -0.5357 -2.2735
H -2.4342 0.6296 1.9475
C 2.0262 -0.0681 1.9652
C 0.9069 1.1589 -0.0339
C -1.2920 0.1441 -1.9471
C -1.0910 0.0572 -0.4528
O -0.4829 1.1596 0.1890
H 1.9853 -0.5419 -0.8725
O 0.8976 -1.9156 0.9374
H 2.5651 0.0815 2.8905
H 1.8436 1.9699 1.7620
H -2.7895 -1.0797 2.3380
H -0.0931 -1.6615 -1.4344
O 2.7119 -2.2772 2.2015
C -0.1041 -0.5845 -1.3832
C 1.7960 -1.4829 1.6148
C 1.6305 1.0189 1.2928

Rotational constants (GHz): 0.568, 0.483, 0.328

## CC(=O)[C@@]12SC[C@@H](C)[C@H](C)[C@]1(O)[C@@]2(C)OC(=O)n1cnnn1, C13H18N4O4S

40
CC(=O)[C@@]12SC[C@@H](C)[C@H](C)[C@]1(O)[C@@]2(C)OC(=O)n1cnnn1
H 1.0779 -2.1998 -1.4928
H -0.1028 -1.6476 -4.2879
H -1.9564 1.2115 -2.5926
O 2.3185 -1.0580 1.3149
N 3.6712 1.1336 4.5142
H -3.1081 -0.1053 -2.8381
C -2.1196 1.8566 2.2426
O 0.3779 -0.0407 1.9152
N 1.5729 1.2491 3.8843
C 3.5271 0.3390 3.4916
H 0.7768 2.0948 -0.1440
C -0.8887 -0.9331 -4.0536
H 2.2423 -0.8792 -1.4398
C -1.2960 1.9044 0.9934
C 1.6698 -0.3185 1.9905
C -1.0662 -0.7636 -2.5470
H -1.4946 1.4180 3.0230
H -1.3305 -1.7357 -2.1226
C 0.2313 -0.2486 -1.9107
O -0.7406 2.9155 0.6118
C -0.2707 -0.4807 0.7212
C -1.1776 0.6195 0.2024
H -2.9986 1.2272 2.1132
H 1.6610 -1.4758 -2.9934
H -2.4070 2.8612 2.5369
H 0.5244 0.6265 -2.5014
S -2.7398 0.2032 -0.5585
H 4.2789 -0.2673 3.0224
C 1.3712 -1.2626 -1.9667
H -1.2556 -2.1082 1.6622
O 1.1764 1.2202 -0.2647
C 0.1334 0.3201 -0.5004
C -0.6554 -1.9249 0.7707
C -2.2184 0.1972 -2.2850
H -1.8115 -1.2915 -4.5094
H -1.2511 -2.1955 -0.0945
N 2.4298 1.6824 4.7295
H 0.2357 -2.5480 0.8035
N 2.2421 0.3847 3.0776
H -0.6293 0.0199 -4.5181

Rotational constants (GHz): 0.517, 0.191, 0.161